Computed proton affinities of N#CC=CB(O)O (isolated molecules, 298.15 K, ±0.019 eV)

| ion formed | atom | proton affinity (eV) |
| --- | --- | --- |
| [NH+]#CC=CB(O)O | N | 8.292 |
| N#CC=CB(O)[OH2+] | O | 7.801 |